Calculated positions (Å) and forces (eV/Å, ±0.009), distorted molecules. Atoms in the order of the SMILES, hydrogens last

## CS(=O)(=O)[C@@H](Br)CC(F)(F)F

Energy above the relaxed shape: 5.509 eV

17
positions, forces
C 2.039 -1.863 0.573 0.449 7.903 -12.393
S 0.449 -1.448 -0.354 9.027 6.061 0.420
O 0.632 -1.445 -1.717 0.200 -0.281 -3.900
O -0.376 -2.220 0.315 -8.669 -6.556 4.859
C 0.112 0.247 0.150 1.057 2.607 -0.524
Br 1.672 1.555 -0.203 -0.634 -1.207 0.055
C -1.121 0.911 -0.457 2.356 -12.571 -6.097
C -1.725 1.861 0.173 -4.700 10.749 1.465
F -3.042 2.111 -0.250 1.982 0.114 -0.833
F -0.940 3.131 0.096 -1.853 -2.156 -0.711
F -1.878 1.745 1.391 0.008 -1.178 5.468
H 2.018 -1.613 1.439 -0.512 2.588 10.436
H 2.211 -2.740 0.283 1.374 -7.285 -1.774
H 2.840 -1.110 -0.061 -1.844 -2.202 2.055
H 0.100 0.282 1.216 -0.216 -0.202 0.729
H -1.924 -0.147 -0.408 1.699 3.078 0.067
H -1.072 0.974 -1.559 0.277 0.536 0.680

## C[C@@H](c1ccccc1)N(C)C

Energy above the relaxed shape: 4.715 eV

26
positions, forces
C -1.502 -1.524 -0.046 -1.221 -3.753 -2.179
C -0.910 -0.195 -0.451 -1.054 -0.719 7.634
C 0.118 0.128 0.695 -0.758 0.541 2.447
C 1.389 -0.560 0.760 -0.534 1.807 3.741
C 2.311 -0.296 2.006 -5.793 -0.790 -6.472
C 1.838 0.598 2.872 5.697 0.520 4.518
C 0.703 1.252 2.843 -7.544 1.730 -2.361
C -0.357 1.008 1.806 8.280 -3.497 -0.444
N -0.165 -0.321 -1.523 1.851 5.384 -7.603
C -1.017 -0.459 -2.741 0.100 -3.938 -0.072
C 0.287 1.340 -1.794 6.038 -6.744 -1.990
H -0.794 -2.431 -0.221 -0.661 1.762 0.043
H -2.404 -1.810 -0.745 1.381 0.636 1.354
H -1.811 -1.708 0.968 -0.268 0.773 0.450
H -1.738 0.535 -0.358 0.275 0.238 -0.624
H 1.534 -1.348 0.042 0.570 0.100 -0.154
H 3.153 -0.837 1.967 3.107 -1.478 0.591
H 2.604 0.873 3.750 -1.838 -0.569 -1.737
H 0.333 1.970 3.569 0.800 -0.111 0.288
H -1.155 1.596 1.692 -3.119 1.933 -0.103
H -0.473 -0.376 -3.705 -0.251 0.337 0.898
H -2.009 -0.014 -2.768 0.196 1.042 0.256
H -1.307 -1.548 -2.669 0.203 0.724 -0.568
H 0.870 1.149 -2.826 -1.610 1.169 2.189
H -0.497 1.941 -1.779 -3.539 2.479 -0.126
H 1.057 1.504 -1.046 -0.306 0.425 0.024